## Bonds broken and formed, computed (isolated molecules, 298.15 K, bond dissociation enthalpies in kJ/mol, ±2 kJ/mol)

Nc1cscc1O + water, O -> hydroxylamine, NO + Oc1ccsc1
Broken: N-C in Nc1cscc1O 442, O-H in water, O 496
Formed: N-O in hydroxylamine, NO 266, C-H in Oc1ccsc1 486
ΔH = 938 - 752 = 186 kJ/mol

Nc1cscc1S + chloromethane, CCl -> CSc1cscc1N + hydrogen chloride, Cl
Broken: S-H in Nc1cscc1S 319, C-Cl in chloromethane, CCl 350
Formed: S-C in CSc1cscc1N 266, H-Cl in hydrogen chloride, Cl 431
ΔH = 669 - 697 = -28 kJ/mol

O=C(O)c1cscc1Br + methane, C -> CC(=O)c1cscc1Br + water, O
Broken: C-O in O=C(O)c1cscc1Br 453, C-H in methane, C 438
Formed: C-C in CC(=O)c1cscc1Br 352, O-H in water, O 496
ΔH = 891 - 848 = 43 kJ/mol

O=C(O)c1cscc1Cc1ccccc1 + hydrogen peroxide, OO -> phenol, Oc1ccccc1 + O=C(O)c1cscc1CO
Broken: C-C in O=C(O)c1cscc1Cc1ccccc1 386, O-O in hydrogen peroxide, OO 210
Formed: C-O in phenol, Oc1ccccc1 466, C-O in O=C(O)c1cscc1CO 354
ΔH = 596 - 820 = -224 kJ/mol

O=C(O)c1cscc1Cl + hydrogen peroxide, OO -> O=C(O)O + Oc1cscc1Cl
Broken: C-C in O=C(O)c1cscc1Cl 452, O-O in hydrogen peroxide, OO 210
Formed: C-O in O=C(O)O 465, C-O in Oc1cscc1Cl 477
ΔH = 662 - 942 = -280 kJ/mol